## Computed bond strengths of CC(=O)NCSCc1ccncc1 (isolated molecules, 298.15 K, machine-learned potential, ±2 kJ/mol)

bond	radicals formed	bond dissociation enthalpy (kJ/mol)
C-C	[CH3] + O=[C]NCSCc1ccncc1	375.2
C-N	C[C]=O + [NH]CSCc1ccncc1	407.4
C-N	CC([NH])=O + [CH2]SCc1ccncc1	382.3
C-S	[CH2]NC(C)=O + [S]Cc1ccncc1	299.2
C-S	CC(=O)NC[S] + [CH2]c1ccncc1	276.4
C-C	[CH2]SCNC(C)=O + [c]1ccncc1	409.2
C-H	[CH2]C(=O)NCSCc1ccncc1 + [H]	414.8
N-H	CC(=O)[N]CSCc1ccncc1 + [H]	451.8
C-H	CC(=O)N[CH]SCc1ccncc1 + [H]	389.9
C-H	CC(=O)NCS[CH]c1ccncc1 + [H]	356.4
C-H	CC(=O)NCSCc1[c]cncc1 + [H]	475.1
C-H	CC(=O)NCSCc1c[c]ncc1 + [H]	449.1